## Car of single atoms of Si, Si26, calculated

Start (Å):
Si (-7.20, 0.03, 0.08); Si (-5.06, -0.02, 0.05); Si (-2.95, 0.05, -0.02); Si (-0.77, -0.03, -0.01); Si (1.14, -0.03, -0.07); Si (3.36, 0.02, 0.06); Si (5.46, -0.01, 0.00); Si (7.18, 0.49, -0.03); Si (7.17, 2.52, -0.07); Si (5.41, 2.80, 0.04); Si (3.29, 3.17, -0.05); Si (2.51, 5.00, -0.11); Si (0.91, 5.81, 0.06); Si (-1.28, 5.61, -0.04); Si (-3.11, 5.27, -0.06); Si (-3.99, 3.33, -0.01); Si (-5.77, 2.91, 0.00); Si (-7.17, 2.04, 0.03); Si (-2.30, -2.15, -0.03); Si (-6.31, -2.22, -0.08); Si (-5.31, -3.86, 0.09); Si (-3.41, -3.85, 0.01); Si (6.31, -2.18, 0.07); Si (2.42, -2.11, -0.04); Si (3.29, -3.89, -0.02); Si (5.40, -3.98, -0.11)

Relaxed: Si26
Energy released: 3788 kJ/mol, ±2%


## Pair of linked rings of single atoms of Cl and Na, Na12Cl12

Start (Å):
Na 4.61 0.04 -0.01
Na 3.70 2.22 0.06
Na 2.20 3.64 -0.03
Na 0.02 4.47 0.10
Na -2.22 3.87 -0.01
Na -3.82 2.21 0.08
Na -4.44 -0.02 -0.03
Na -3.68 -2.17 0.05
Na -2.29 -4.07 -0.12
Na 0.09 -4.33 0.16
Na 2.07 -3.70 -0.03
Na 3.67 -2.17 0.00
Cl 9.06 -0.10 0.09
Cl 8.22 -0.03 2.16
Cl 6.68 0.06 3.59
Cl 4.62 0.02 4.25
Cl 2.29 -0.05 4.00
Cl 0.75 0.03 2.32
Cl 0.25 0.01 -0.03
Cl 0.91 0.06 -2.11
Cl 2.30 -0.08 -3.93
Cl 4.67 0.04 -4.35
Cl 6.68 0.03 -3.69
Cl 8.16 -0.09 -2.35

Relaxed: Na12Cl12
Energy released: 811 kcal/mol, ±2%

Relaxed positions (Å):
Na 6.78 0.94 -0.74
Na 5.31 3.88 0.39
Na 1.85 2.35 0.15
Na 0.62 4.82 2.30
Na -2.09 3.39 1.17
Na -1.66 -0.03 -0.07
Na -4.84 1.18 -0.58
Na -4.35 -2.20 -0.58
Na -6.08 -5.44 -0.09
Na -2.89 -5.10 0.26
Na 0.73 -2.54 -1.39
Na 3.07 -0.14 -2.39
Cl 9.35 -1.17 1.83
Cl 8.78 0.68 1.28
Cl 5.67 -0.67 2.99
Cl 4.88 0.30 1.44
Cl 4.29 1.84 -1.22
Cl 3.05 4.24 1.56
Cl -1.60 -2.83 -0.27
Cl 0.89 0.08 -0.89
Cl 2.83 -2.66 -2.88
Cl 5.21 -2.26 -1.61
Cl 6.99 -1.90 -0.67
Cl 7.73 3.13 0.16


## Snake of single atoms of Si, Si12

Start (Å):
Si 0.03 -0.02 0.10
Si 0.97 1.59 0.02
Si 2.39 2.46 0.11
Si 3.94 1.30 -0.03
Si 4.84 -0.23 -0.02
Si 5.97 -1.85 0.01
Si 7.45 -2.39 0.06
Si 8.66 -1.15 0.08
Si 9.85 0.47 0.05
Si 10.85 1.94 -0.02
Si 12.43 2.25 -0.03
Si 13.56 0.85 -0.06

Relaxed: Si12
Energy released: 930 kcal/mol, ±2%

Relaxed positions (Å):
Si 3.98 0.64 0.93
Si 5.64 2.31 1.03
Si 5.63 2.86 -1.30
Si 5.42 0.53 -0.98
Si 5.96 -0.50 1.45
Si 6.55 -1.56 -0.64
Si 7.25 -3.37 -1.86
Si 8.90 -1.91 -1.34
Si 8.33 -0.02 -0.14
Si 7.75 2.20 -0.52
Si 7.70 3.21 1.71
Si 7.83 0.85 1.92


## Table of single atoms of Al and O, Al10O11

Start (Å):
O -3.57 -2.36 -0.01
O -0.19 -2.34 -0.05
Al 1.56 -2.29 0.00
O 3.16 -2.43 -0.03
Al 3.56 -1.08 -0.05
O 3.62 0.64 0.03
Al 3.56 2.28 -0.16
O 1.91 2.33 -0.03
Al 0.16 2.31 0.04
O -1.52 2.43 0.01
Al -3.19 2.36 -0.07
O -3.53 1.05 -0.01
Al -3.51 -0.72 0.03
O -3.51 -2.34 -1.72
Al -3.67 -2.32 -3.70
O -3.58 2.31 -1.72
Al -3.54 2.44 -3.59
O 3.56 -2.44 -1.71
Al 3.54 -2.51 -3.52
O 3.57 2.29 -1.64
Al 3.49 2.24 -3.61

Relaxed: Al10O11
Energy released: 3480 kJ/mol, ±2%